Computed reaction enthalpies from bond strengths (isolated molecules, 298.15 K, bond dissociation enthalpies in kcal/mol, ±0.5 kcal/mol)

CC(CCS)C1CC1 + hydrogen chloride (Cl) -> CC(CCCl)C1CC1 + hydrogen sulfide (S): ΔH 1.4 kcal/mol
  broken: C-S in CC(CCS)C1CC1 74.9, Cl-H in hydrogen chloride (Cl) 103.0
  formed: C-Cl in CC(CCCl)C1CC1 85.6, S-H in hydrogen sulfide (S) 90.9